Computed binding of pairs of molecules (isolated molecules, best geometry found, against the relaxed molecules far apart, ±0.1 kcal/mol)

pair: binding energy (kcal/mol); closest contact
O[C@@H]([SiH3])/C=C/Br with hydrogen cyanide (C#N): 5.8; H···N 2.09 Å
chloride ([Cl-]) with isobutane (CC(C)C): 7.5; Cl···H 2.78 Å